Isomers (calculated, isolated molecules, 298.15 K, ±0.8 kJ/mol):

C9H19BNO2P

isomer: ΔH relative to the lowest isomer listed (kJ/mol)
CP(C)[C@H]1C[C@H](B(O)O)C[C@@H]2C[C@@]21N: 8.5
CP(C)[C@H]1C[C@H](B(O)O)C[C@H]2C[C@]21N: 0.0

C5H6FN

C#C/C=N\CCF: 0.5
C#C/C=N/CCF: 0.0

C8H7FO

O/C=C/c1ccc(F)cc1: 2.6
O/C=C\c1ccc(F)cc1: 0.0